Reaction thermochemistry (computed, gas phase, 298.15 K, ±1.8 to 5 kJ/mol)

| reaction | type | reaction enthalpy (kJ/mol) | ΔG (kJ/mol) |
| --- | --- | --- | --- |
| O=C(NCc1ccccc1)c1cccc(S)c1 + chlorine, ClCl ⇌ O=C(NC(Cl)c1ccccc1)c1cccc(S)c1 + hydrogen chloride, Cl | chlorination of a saturated carbon | -123 | -122 |
| O=C(NCc1ccccc1)c1cccc(S)c1 + nitric acid, O[N+](=O)[O-] ⇌ O=C(NCc1ccccc1)c1cccc(S)c1[N+](=O)[O-] + water, O | nitration of the aromatic ring with nitric acid | -101 | -92 |
| O=C(NCc1ccccc1)c1cccc(S)c1 + nitric acid, O[N+](=O)[O-] ⇌ O=C(NCc1ccc([N+](=O)[O-])cc1)c1cccc(S)c1 + water, O | nitration of the aromatic ring with nitric acid | -128 | -121 |
| O=C(NCc1ccccc1)c1cccc(S)c1 + chlorine, ClCl ⇌ O=C(NCc1ccccc1)c1cccc(S)c1Cl + hydrogen chloride, Cl | chlorination of the aromatic ring | -110 | -108 |
| CC#CC(Cc1ccc(OC)cc1)=NC + hydrogen, [H][H] ⇌ CC=CC(Cc1ccc(OC)cc1)=NC | hydrogenation of the C#C bond to C=C | -160 | -117 |
| CC#CC(Cc1ccc(OC)cc1)=NC + chlorine, ClCl ⇌ CC#CC(Cc1ccc(OC)cc1Cl)=NC + hydrogen chloride, Cl | chlorination of the aromatic ring | -125 | -121 |
| CC#CC(Cc1ccc(OC)cc1)=NC + methane, C ⇌ C#CC(Cc1ccc(OC)cc1)=NC + ethane, CC | exchange of groups with methane | 34 | 34 |
| CC#CC(Cc1ccc(OC)cc1)=NC + chlorine, ClCl ⇌ CC#CC(Cc1ccc(OC)c(Cl)c1)=NC + hydrogen chloride, Cl | chlorination of the aromatic ring | -118 | -114 |
| N#Cc1ccc(C(O)(C#N)CBr)cc1 + methane, C ⇌ Cc1ccc(C#N)cc1 + N#CC(O)CBr | exchange of groups with methane | 16 | 1 |
| N#Cc1ccc(C(O)(C#N)CBr)cc1 + water, O ⇌ N#Cc1ccc(C(O)(CBr)C(N)=O)cc1 | addition of water to the C≡N bond | -108 | -58 |
| N#Cc1ccc(C(O)(C#N)CBr)cc1 + hydrogen chloride, Cl ⇌ N#Cc1ccc(C(O)(C#N)CCl)cc1 + hydrogen bromide, Br | exchange of bromine for chlorine | 9 | 9 |
| N#Cc1ccc(C(O)(C#N)CBr)cc1 + methane, C ⇌ bromomethane, CBr + CC(O)(C#N)c1ccc(C#N)cc1 | exchange of groups with methane | 9 | 2 |
| COC(C)F + chlorine, ClCl ⇌ COC(C)(F)Cl + hydrogen chloride, Cl | chlorination of a saturated carbon | -136 | -133 |
| COC(C)F + chlorine, ClCl ⇌ CC(F)OCCl + hydrogen chloride, Cl | chlorination of a saturated carbon | -130 | -128 |
| COC(C)F + methane, C ⇌ ethane, CC + COCF | exchange of groups with methane | 40 | 36 |
| O=CCNc1cccc(C2CC2)c1 + methane, C ⇌ formaldehyde, C=O + CCNc1cccc(C2CC2)c1 | exchange of groups with methane | 44 | 38 |
| O=CCNc1cccc(C2CC2)c1 + nitric acid, O[N+](=O)[O-] ⇌ O=CCNc1cc(C2CC2)cc([N+](=O)[O-])c1 + water, O | nitration of the aromatic ring with nitric acid | -135 | -129 |
| O=CCNc1cccc(C2CC2)c1 + chlorine, ClCl ⇌ O=CCNc1cccc(C2(Cl)CC2)c1 + hydrogen chloride, Cl | chlorination of a saturated carbon | -120 | -117 |
| O=CCNc1cccc(C2CC2)c1 + methylamine, CN ⇌ CN=CCNc1cccc(C2CC2)c1 + water, O | imine formation with methylamine | -19 | -14 |
| FC(F)(F)c1ccc(-c2ccccc2)o1 + chlorine, ClCl ⇌ FC(F)(F)c1ccc(-c2ccc(Cl)cc2)o1 + hydrogen chloride, Cl | chlorination of the aromatic ring | -122 | -120 |
| FC(F)(F)c1ccc(-c2ccccc2)o1 + nitric acid, O[N+](=O)[O-] ⇌ O=[N+]([O-])c1cc(-c2ccccc2)oc1C(F)(F)F + water, O | nitration of the aromatic ring with nitric acid | -89 | -82 |
| FC(F)(F)c1ccc(-c2ccccc2)o1 + chlorine, ClCl ⇌ FC(F)(F)c1oc(-c2ccccc2)cc1Cl + hydrogen chloride, Cl | chlorination of the aromatic ring | -98 | -95 |
| FC(F)(F)c1ccc(-c2ccccc2)o1 + nitric acid, O[N+](=O)[O-] ⇌ O=[N+]([O-])c1ccc(-c2ccc(C(F)(F)F)o2)cc1 + water, O | nitration of the aromatic ring with nitric acid | -125 | -119 |
| C=CC(C)=O + chlorine, ClCl ⇌ C=CC(=O)CCl + hydrogen chloride, Cl | chlorination of a saturated carbon | -101 | -101 |
| C=CC(C)=O + water, O ⇌ C=CC(C)(O)O | hydration of the carbonyl group | -14 | 35 |
| C=CC(C)=O + 1,3-butadiene, C=CC=C ⇌ CC(=O)C1CC=CCC1 | Diels-Alder reaction with 1,3-butadiene | -160 | -100 |
| C=CC(C)=O + hydrogen bromide, Br ⇌ CC(=O)CCBr | addition of hydrogen bromide to the C=C bond | -68 | -27 |
| NC(=O)c1cccc(CCBr)c1 + chlorine, ClCl ⇌ NC(=O)c1cccc(C(Cl)CBr)c1 + hydrogen chloride, Cl | chlorination of a saturated carbon | -119 | -116 |
| NC(=O)c1cccc(CCBr)c1 + methane, C ⇌ Cc1cccc(CCBr)c1 + formamide, NC=O | exchange of groups with methane | 34 | 18 |
| NC(=O)c1cccc(CCBr)c1 + chlorine, ClCl ⇌ NC(=O)c1cccc(CCBr)c1Cl + hydrogen chloride, Cl | chlorination of the aromatic ring | -110 | -108 |
| NC(=O)c1cccc(CCBr)c1 + hydrogen chloride, Cl ⇌ NC(=O)c1cccc(CCCl)c1 + hydrogen bromide, Br | exchange of bromine for chlorine | 9 | 8 |
| CN(C)CCOC=O + water, O ⇌ CN(C)CCO + formic acid, O=CO | hydrolysis of the C(=O)-O bond | 10 | 3 |
| CN(C)CCOC=O + chlorine, ClCl ⇌ CN(C)CC(Cl)OC=O + hydrogen chloride, Cl | chlorination of a saturated carbon | -123 | -122 |
| CN(C)CCOC=O + chlorine, ClCl ⇌ CN(C)C(Cl)COC=O + hydrogen chloride, Cl | chlorination of a saturated carbon | -142 | -141 |
| CN(C)CCOC=O + methane, C ⇌ CCN(C)C + methyl formate, COC=O | exchange of groups with methane | 21 | 10 |
| C=CC=C(C=O)c1ccc(C#N)cc1 + chlorine, ClCl ⇌ C=CC=C(C=O)c1ccc(C#N)cc1Cl + hydrogen chloride, Cl | chlorination of the aromatic ring | -115 | -112 |
| C=CC=C(C=O)c1ccc(C#N)cc1 + water, O ⇌ C=CC=C(c1ccc(C#N)cc1)C(O)O | hydration of the carbonyl group | -12 | 35 |
| C=CC=C(C=O)c1ccc(C#N)cc1 + methanol, CO ⇌ C=CC=C(c1ccc(C#N)cc1)C(O)OC | addition of methanol to the carbonyl group | -32 | 20 |
| C=CC=C(C=O)c1ccc(C#N)cc1 + hydrogen, [H][H] ⇌ C=CC=C(CO)c1ccc(C#N)cc1 | hydrogenation of the C=O bond | -58 | -23 |
| CC(=O)Oc1cccc(C(=O)NCC(F)(F)F)c1 + chlorine, ClCl ⇌ CC(=O)Oc1cccc(C(=O)NC(Cl)C(F)(F)F)c1 + hydrogen chloride, Cl | chlorination of a saturated carbon | -106 | -102 |
| CC(=O)Oc1cccc(C(=O)NCC(F)(F)F)c1 + nitric acid, O[N+](=O)[O-] ⇌ CC(=O)Oc1ccc([N+](=O)[O-])c(C(=O)NCC(F)(F)F)c1 + water, O | nitration of the aromatic ring with nitric acid | -102 | -95 |
| CC(=O)Oc1cccc(C(=O)NCC(F)(F)F)c1 + methane, C ⇌ ethane, CC + O=COc1cccc(C(=O)NCC(F)(F)F)c1 | exchange of groups with methane | 44 | 43 |
| CC(=O)Oc1cccc(C(=O)NCC(F)(F)F)c1 + nitric acid, O[N+](=O)[O-] ⇌ CC(=O)Oc1cc(C(=O)NCC(F)(F)F)ccc1[N+](=O)[O-] + water, O | nitration of the aromatic ring with nitric acid | -103 | -95 |